**Bond dissociation enthalpies (computed, gas phase, 298.15 K, machine-learned potential, ±3 kJ/mol)**

CC(=O)NC(NC(=O)c1ccccc1)C(C)(C)C

bond: radicals formed | bond dissociation enthalpy (kJ/mol)
C-H: CC(=O)NC(NC(=O)c1cc[c]cc1)C(C)(C)C + [H] | 472.0
C-H: CC(=O)NC(NC(=O)c1c[c]ccc1)C(C)(C)C + [H] | 470.5
C-H: CC(=O)NC(NC(=O)c1[c]cccc1)C(C)(C)C + [H] | 462.2
N-H: CC(=O)[N]C(NC(=O)c1ccccc1)C(C)(C)C + [H] | 449.4
N-H: CC(=O)NC([N]C(=O)c1ccccc1)C(C)(C)C + [H] | 439.8
C-H: [CH2]C(C)(C)C(NC(C)=O)NC(=O)c1ccccc1 + [H] | 428.2
C-C: CC(=O)NC(N[C]=O)C(C)(C)C + [c]1ccccc1 | 425.3
C-H: [CH2]C(=O)NC(NC(=O)c1ccccc1)C(C)(C)C + [H] | 411.3
C-N: CC(=O)NC([NH])C(C)(C)C + O=[C]c1ccccc1 | 403.5
C-N: C[C]=O + CC(C)(C)C([NH])NC(=O)c1ccccc1 | 402.5
C-H: CC(=O)N[C](NC(=O)c1ccccc1)C(C)(C)C + [H] | 397.3
C-N: CC(=O)N[CH]C(C)(C)C + [NH]C(=O)c1ccccc1 | 386.2
C-N: CC([NH])=O + CC(C)(C)[CH]NC(=O)c1ccccc1 | 384.6
C-C: [CH3] + CC(C)(C)C(N[C]=O)NC(=O)c1ccccc1 | 369.5
C-C: C[C](C)C(NC(C)=O)NC(=O)c1ccccc1 + [CH3] | 364.2
C-C: CC(=O)N[CH]NC(=O)c1ccccc1 + C[C](C)C | 320.7

CC(=O)NC(NC(=O)c1ccccc1)C(C)=O

C-H: CC(=O)NC(NC(=O)c1cc[c]cc1)C(C)=O + [H] | 472.3
C-H: CC(=O)NC(NC(=O)c1c[c]ccc1)C(C)=O + [H] | 472.2
C-H: CC(=O)NC(NC(=O)c1[c]cccc1)C(C)=O + [H] | 466.0
N-H: CC(=O)[N]C(NC(=O)c1ccccc1)C(C)=O + [H] | 457.9
N-H: CC(=O)NC([N]C(=O)c1ccccc1)C(C)=O + [H] | 451.9
C-C: CC(=O)NC(N[C]=O)C(C)=O + [c]1ccccc1 | 431.2
C-H: [CH2]C(=O)NC(NC(=O)c1ccccc1)C(C)=O + [H] | 411.8
C-N: CC(=O)NC([NH])C(C)=O + O=[C]c1ccccc1 | 411.3
C-N: C[C]=O + CC(=O)C([NH])NC(=O)c1ccccc1 | 411.2
C-H: [CH2]C(=O)C(NC(C)=O)NC(=O)c1ccccc1 + [H] | 405.6
C-C: [CH3] + CC(=O)C(N[C]=O)NC(=O)c1ccccc1 | 377.6
C-C: CC(=O)NC([C]=O)NC(=O)c1ccccc1 + [CH3] | 375.0
C-H: CC(=O)N[C](NC(=O)c1ccccc1)C(C)=O + [H] | 337.9
C-N: CC([NH])=O + CC(=O)[CH]NC(=O)c1ccccc1 | 337.0
C-N: CC(=O)[CH]NC(C)=O + [NH]C(=O)c1ccccc1 | 333.2
C-C: CC(=O)N[CH]NC(=O)c1ccccc1 + C[C]=O | 315.3

CC(=O)NC(NC(=O)c1ccccc1)C(F)(F)F

C-F: CC(=O)NC(NC(=O)c1ccccc1)[C](F)F + [F] | 529.2
C-H: CC(=O)NC(NC(=O)c1c[c]ccc1)C(F)(F)F + [H] | 473.0
C-H: CC(=O)NC(NC(=O)c1cc[c]cc1)C(F)(F)F + [H] | 472.3
C-H: CC(=O)NC(NC(=O)c1[c]cccc1)C(F)(F)F + [H] | 467.1
N-H: CC(=O)[N]C(NC(=O)c1ccccc1)C(F)(F)F + [H] | 457.3
N-H: CC(=O)NC([N]C(=O)c1ccccc1)C(F)(F)F + [H] | 452.7
C-C: CC(=O)NC(N[C]=O)C(F)(F)F + [c]1ccccc1 | 429.7
C-H: [CH2]C(=O)NC(NC(=O)c1ccccc1)C(F)(F)F + [H] | 412.7
C-N: C[C]=O + [NH]C(NC(=O)c1ccccc1)C(F)(F)F | 405.3
C-N: CC(=O)NC([NH])C(F)(F)F + O=[C]c1ccccc1 | 404.8
C-H: CC(=O)N[C](NC(=O)c1ccccc1)C(F)(F)F + [H] | 398.9
C-N: CC([NH])=O + O=C(N[CH]C(F)(F)F)c1ccccc1 | 376.8
C-C: [CH3] + O=[C]NC(NC(=O)c1ccccc1)C(F)(F)F | 375.8
C-N: CC(=O)N[CH]C(F)(F)F + [NH]C(=O)c1ccccc1 | 373.1
C-C: CC(=O)N[CH]NC(=O)c1ccccc1 + F[C](F)F | 358.7

CC(=O)NC(NC(=O)c1ccccc1)C(N)=O

N-H: CC(=O)NC(NC(=O)c1ccccc1)C([NH])=O + [H] | 480.3
C-H: CC(=O)NC(NC(=O)c1cc[c]cc1)C(N)=O + [H] | 472.4
C-H: CC(=O)NC(NC(=O)c1c[c]ccc1)C(N)=O + [H] | 472.2
C-H: CC(=O)NC(NC(=O)c1[c]cccc1)C(N)=O + [H] | 466.3
N-H: CC(=O)[N]C(NC(=O)c1ccccc1)C(N)=O + [H] | 451.1
N-H: CC(=O)NC([N]C(=O)c1ccccc1)C(N)=O + [H] | 448.5
C-N: CC(=O)NC([C]=O)NC(=O)c1ccccc1 + [NH2] | 439.8
C-C: CC(=O)NC(N[C]=O)C(N)=O + [c]1ccccc1 | 429.8
C-H: [CH2]C(=O)NC(NC(=O)c1ccccc1)C(N)=O + [H] | 412.5
C-N: CC(=O)NC([NH])C(N)=O + O=[C]c1ccccc1 | 408.9
C-N: C[C]=O + [NH]C(NC(=O)c1ccccc1)C(N)=O | 408.5
C-C: [CH3] + NC(=O)C(N[C]=O)NC(=O)c1ccccc1 | 381.6
C-N: CC([NH])=O + NC(=O)[CH]NC(=O)c1ccccc1 | 356.0
C-N: CC(=O)N[CH]C(N)=O + [NH]C(=O)c1ccccc1 | 353.6
C-H: CC(=O)N[C](NC(=O)c1ccccc1)C(N)=O + [H] | 344.0
C-C: CC(=O)N[CH]NC(=O)c1ccccc1 + N[C]=O | 336.8

CC(=O)NC(NC(=O)c1ccccc1)C1CC1

C-H: CC(=O)NC(NC(=O)c1[c]cccc1)C1CC1 + [H] | 480.1
C-H: CC(=O)NC(NC(=O)c1cc[c]cc1)C1CC1 + [H] | 472.2
C-H: CC(=O)NC(NC(=O)c1c[c]ccc1)C1CC1 + [H] | 471.8
C-H: CC(=O)NC(NC(=O)c1ccccc1)C1[CH]C1 + [H] | 457.4
N-H: CC(=O)[N]C(NC(=O)c1ccccc1)C1CC1 + [H] | 454.1
C-H: CC(=O)NC(NC(=O)c1ccccc1)[C]1CC1 + [H] | 452.3
N-H: CC(=O)NC([N]C(=O)c1ccccc1)C1CC1 + [H] | 449.9
C-C: CC(=O)NC(N[C]=O)C1CC1 + [c]1ccccc1 | 425.8
C-H: [CH2]C(=O)NC(NC(=O)c1ccccc1)C1CC1 + [H] | 412.4
C-N: C[C]=O + [NH]C(NC(=O)c1ccccc1)C1CC1 | 410.9
C-N: CC(=O)NC([NH])C1CC1 + O=[C]c1ccccc1 | 405.5
C-N: CC([NH])=O + O=C(N[CH]C1CC1)c1ccccc1 | 384.1
C-N: CC(=O)N[CH]C1CC1 + [NH]C(=O)c1ccccc1 | 382.4
C-H: CC(=O)N[C](NC(=O)c1ccccc1)C1CC1 + [H] | 379.8
C-C: CC(=O)N[CH]NC(=O)c1ccccc1 + [CH]1CC1 | 375.6
C-C: [CH3] + O=[C]NC(NC(=O)c1ccccc1)C1CC1 | 373.5

CC(=O)NC(NC(=O)c1ccccc1)OC(C)=O

C-H: CC(=O)NC(NC(=O)c1c[c]ccc1)OC(C)=O + [H] | 473.1
C-H: CC(=O)NC(NC(=O)c1cc[c]cc1)OC(C)=O + [H] | 470.9
N-H: CC(=O)[N]C(NC(=O)c1ccccc1)OC(C)=O + [H] | 470.3
C-H: CC(=O)NC(NC(=O)c1[c]cccc1)OC(C)=O + [H] | 464.9
N-H: CC(=O)NC([N]C(=O)c1ccccc1)OC(C)=O + [H] | 461.9
C-C: CC(=O)NC(N[C]=O)OC(C)=O + [c]1ccccc1 | 431.1
C-O: CC(=O)NC([O])NC(=O)c1ccccc1 + C[C]=O | 430.6
C-N: C[C]=O + CC(=O)OC([NH])NC(=O)c1ccccc1 | 415.0
C-N: CC(=O)NC([NH])OC(C)=O + O=[C]c1ccccc1 | 414.3
C-H: [CH2]C(=O)NC(NC(=O)c1ccccc1)OC(C)=O + [H] | 411.8
C-H: [CH2]C(=O)OC(NC(C)=O)NC(=O)c1ccccc1 + [H] | 411.5
C-N: CC([NH])=O + CC(=O)O[CH]NC(=O)c1ccccc1 | 408.9
C-H: CC(=O)N[C](NC(=O)c1ccccc1)OC(C)=O + [H] | 406.2
C-N: CC(=O)N[CH]OC(C)=O + [NH]C(=O)c1ccccc1 | 406.0
C-C: CC(=O)NC(NC(=O)c1ccccc1)O[C]=O + [CH3] | 397.1
C-C: [CH3] + CC(=O)OC(N[C]=O)NC(=O)c1ccccc1 | 377.0
C-O: CC(=O)N[CH]NC(=O)c1ccccc1 + CC([O])=O | 349.3